Calculated isomers (isolated molecules, 298.15 K, machine-learned potential, ±0.9 kJ/mol)

**C8H16N4O2S**

isomer: enthalpy above the lowest of these (kJ/mol)
CCOC[C@@](O)(S)[C@H](NC)c1nnc[nH]1: 0
CCOC[C@@](O)(S)[C@@H](NC)c1nnc[nH]1: 2

**C9H17FN2O**

C[C@@H]1CN[C@@H](CCF)[C@H](/C=N/O)C1: 0
C[C@@H]1CN[C@@H](CCF)[C@@H](/C=N/O)C1: 1
C[C@@H]1CN[C@@H](CCF)[C@H](/C=N\O)C1: 2
C[C@@H]1CN[C@@H](CCF)[C@@H](/C=N\O)C1: 6

**C5H8ClN**

N/C=C\[C@@H]1C[C@H]1Cl: 0
N/C=C\[C@@H]1C[C@@H]1Cl: 5
N/C=C/[C@@H]1C[C@H]1Cl: 6
N/C=C/[C@@H]1C[C@@H]1Cl: 9

**C7H12O3S**

CC(=O)O[C@@H]1CCC[C@@H](S)O1: 0
CC(=O)O[C@@H]1CCC[C@H](S)O1: 2